Reaction enthalpies from bond strengths (calculated, gas phase, 298.15 K, bond dissociation enthalpies in kJ/mol, ±2 kJ/mol)

CC(=O)Oc1ccnc(CO)c1 + ammonia (N) -> CC(=O)Oc1ccnc(CN)c1 + water (O); broken C-O in CC(=O)Oc1ccnc(CO)c1 355, N-H in ammonia (N) 449; formed C-N in CC(=O)Oc1ccnc(CN)c1 315, O-H in water (O) 496; ΔH 804 - 811 = -7 kJ/mol